Computed electron affinities of radicals (isolated molecules, 298.15 K, ±2 kJ/mol):

radical: anion, electron affinity (kJ/mol)
[CH2]C(=O)N1CCN(CC)CC1: [CH2-]C(=O)N1CCN(CC)CC1, 162
CCN1CCN(C([NH])=O)CC1: CCN1CCN(C([NH-])=O)CC1, 258
CCN1CCN(C[O])CC1: CCN1CCN(C[O-])CC1, 205